Calculated isomers of C3H5F3 (isolated molecules, 298.15 K, machine-learned potential, ±0.3 kcal/mol)

isomer: relative enthalpy (kcal/mol)
- CCC(F)(F)F: 0.0
- C[C@H](F)C(F)F: 14.9
- FCCC(F)F: 16.0